Conformers, computed (isolated molecules, atoms numbered as in the SMILES, hydrogens last, machine-learned potential, ±0.4 kJ/mol)

COc1cc(/C(=C\O/N=C/[C@H]2CCCCN2)NC(C)=O)[nH]n1

conformer: shape, energy above the lowest (kJ/mol)
1: C1-O2-C3-C4 180°; C4-C5-C6-C7 -167°; C6-C7-O8-N9 167°; C7-O8-N9-C10 -178°; N9-C10-C11-C12 120°; C10 on C11 equatorial, 0.0
2: C1-O2-C3-C4 -179°; C4-C5-C6-C7 171°; C6-C7-O8-N9 180°; C7-O8-N9-C10 178°; N9-C10-C11-C12 121°; C10 on C11 equatorial, 0.2
3: C1-O2-C3-C4 -180°; C4-C5-C6-C7 168°; C6-C7-O8-N9 -172°; C7-O8-N9-C10 174°; N9-C10-C11-C12 -136°; C10 on C11 equatorial, 4.4
4: C1-O2-C3-C4 180°; C4-C5-C6-C7 -145°; C6-C7-O8-N9 -90°; C7-O8-N9-C10 -162°; N9-C10-C11-C12 1°; C10 on C11 equatorial; hydrogen bond N21-H···N9 2.08 Å, 17.2
5: C1-O2-C3-C4 178°; C4-C5-C6-C7 -91°; C6-C7-O8-N9 -46°; C7-O8-N9-C10 156°; N9-C10-C11-C12 -14°; C10 on C11 equatorial, 21.1

COc1cc(/C(=C\O/N=C\[C@H]2CCCCN2)NC(C)=O)[nH]n1

1: C1-O2-C3-C4 180°; C4-C5-C6-C7 -170°; C6-C7-O8-N9 -158°; C7-O8-N9-C10 174°; N9-C10-C11-C12 168°; C10 on C11 equatorial; hydrogen bond N21-H···N16 1.98 Å, 0.0
2: C1-O2-C3-C4 -179°; C4-C5-C6-C7 33°; C6-C7-O8-N9 164°; C7-O8-N9-C10 -171°; N9-C10-C11-C12 78°; C10 on C11 equatorial; hydrogen bond N21-H···O20 1.97 Å, 8.9
3: C1-O2-C3-C4 178°; C4-C5-C6-C7 -55°; C6-C7-O8-N9 -179°; C7-O8-N9-C10 169°; N9-C10-C11-C12 -71°; C10 on C11 equatorial; hydrogen bond N21-H···O20 2.05 Å, 13.7
4: C1-O2-C3-C4 -178°; C4-C5-C6-C7 143°; C6-C7-O8-N9 104°; C7-O8-N9-C10 176°; N9-C10-C11-C12 75°; C10 on C11 equatorial, 26.0
5: C1-O2-C3-C4 -178°; C4-C5-C6-C7 142°; C6-C7-O8-N9 106°; C7-O8-N9-C10 180°; N9-C10-C11-C12 78°, 48.6

COc1cc(/C(=C\c2cnccn2)C(F)F)nc2[nH]nnc12

1: C1-O2-C3-C4 179°; C4-C5-C6-C7 -52°; C6-C7-C8-C9 -39°; C5-C6-C14-F15 -180°, 0.0
2: C1-O2-C3-C4 -178°; C4-C5-C6-C7 -54°; C6-C7-C8-C9 -37°; C5-C6-C14-F15 180°, 0.1
3: C1-O2-C3-C4 -176°; C4-C5-C6-C7 -56°; C6-C7-C8-C9 158°; C5-C6-C14-F15 180°, 2.5
4: C1-O2-C3-C4 1°; C4-C5-C6-C7 -50°; C6-C7-C8-C9 -41°; C5-C6-C14-F15 180°, 2.8
5: C1-O2-C3-C4 180°; C4-C5-C6-C7 -137°; C6-C7-C8-C9 35°; C5-C6-C14-F15 -74°, 4.5

COc1cc(/C(=N\c2ncccn2)C(=O)Nc2ccnnc2)n[nH]1

1: C1-O2-C3-C4 -1°; C4-C5-C6-N7 -160°; C6-N7-C8-N9 77°; C5-C6-C14-O15 -1°; C6-C14-N16-C17 -180°, 0.0
2: C1-O2-C3-C4 0°; C4-C5-C6-N7 -162°; C6-N7-C8-N9 78°; C5-C6-C14-O15 -3°; C6-C14-N16-C17 179°; hydrogen bond N16-H···N7 2.06 Å, 4.4
3: C1-O2-C3-C4 1°; C4-C5-C6-N7 -35°; C6-N7-C8-N9 101°; C5-C6-C14-O15 -26°; C6-C14-N16-C17 176°, 12.5

COc1cc(C(=O)N(C)[C@H]2CC[C@H]2O)cc2cc(NN)nnc12

1: C1-O2-C3-C4 0°; C4-C5-C6-O7 -40°; C5-C6-N8-C9 -29°; C6-N8-C10-C11 -46°; C12-C13-O14-H37 46°; hydrogen bond O14-H···O7 1.97 Å, 0.0
2: C1-O2-C3-C4 0°; C4-C5-C6-O7 -43°; C5-C6-N8-C9 -28°; C6-N8-C10-C11 -47°; C12-C13-O14-H37 47°; hydrogen bond O14-H···O7 1.96 Å, 1.6
3: C1-O2-C3-C4 1°; C4-C5-C6-O7 -109°; C5-C6-N8-C9 5°; C6-N8-C10-C11 -53°; C12-C13-O14-H37 45°; hydrogen bond O14-H···O7 1.98 Å, 5.7
4: C1-O2-C3-C4 137°; C4-C5-C6-O7 -47°; C5-C6-N8-C9 -22°; C6-N8-C10-C11 -145°; C12-C13-O14-H37 174°; hydrogen bond O14-H···O7 2.08 Å, 7.3
5: C1-O2-C3-C4 131°; C4-C5-C6-O7 -43°; C5-C6-N8-C9 -29°; C6-N8-C10-C11 -47°; C12-C13-O14-H37 46°; hydrogen bond O14-H···O7 1.98 Å, 9.9

COc1cc(C(=O)N(C)[C@H]2CC[C@@H]2O)cc2cc(NN)nnc12

1: C1-O2-C3-C4 0°; C4-C5-C6-O7 -130°; C5-C6-N8-C9 25°; C6-N8-C10-C11 -178°; C12-C13-O14-H37 -143°; hydrogen bond O14-H···O7 1.99 Å, 0.0
2: C1-O2-C3-C4 -122°; C4-C5-C6-O7 132°; C5-C6-N8-C9 -26°; C6-N8-C10-C11 -151°; C12-C13-O14-H37 -165°; hydrogen bond O14-H···O7 1.99 Å, 0.0
3: C1-O2-C3-C4 -141°; C4-C5-C6-O7 -133°; C5-C6-N8-C9 25°; C6-N8-C10-C11 -178°; C12-C13-O14-H37 -143°; hydrogen bond O14-H···O7 1.98 Å, 8.1
4: C1-O2-C3-C4 0°; C4-C5-C6-O7 -125°; C5-C6-N8-C9 18°; C6-N8-C10-C11 -59°; C12-C13-O14-H37 95°, 10.9
5: C1-O2-C3-C4 -130°; C4-C5-C6-O7 51°; C5-C6-N8-C9 -171°; C6-N8-C10-C11 36°; C12-C13-O14-H37 -44°, 17.3